# Calculated conformers (isolated molecules, atoms numbered as in the SMILES, hydrogens last, ±0.1 kcal/mol)

## FC(F)[C@@H](c1nsc2ccncc12)[C@@H]1CCC[C@H]2CCNC[C@@H]2C1

conformer: shape, relative energy (kcal/mol)
1: F1-C2-C4-C5 -176°; C2-C4-C5-N6 35°; C2-C4-C14-C15 85°; C17 on C18 equatorial; C24 on C23 equatorial, 0.00
2: F1-C2-C4-C5 48°; C2-C4-C5-N6 66°; C2-C4-C14-C15 179°; C17 on C18 equatorial; C24 on C23 equatorial, 0.62
3: F1-C2-C4-C5 69°; C2-C4-C5-N6 29°; C2-C4-C14-C15 80°; C17 on C18 equatorial; C24 on C23 equatorial, 0.81
4: F1-C2-C4-C5 44°; C2-C4-C5-N6 -113°; C2-C4-C14-C15 -174°; C17 on C18 equatorial; C24 on C23 equatorial, 1.15
5: F1-C2-C4-C5 49°; C2-C4-C5-N6 81°; C2-C4-C14-C15 -178°; C17 on C18 equatorial; C24 on C23 equatorial, 1.67

## FC(F)[C@@H](c1nsc2ccncc12)[C@H]1CCC[C@@H]2CCNC[C@@H]2C1

1: F1-C2-C4-C5 179°; C2-C4-C5-N6 47°; C2-C4-C14-C15 177°; C17 on C18 equatorial; C24 on C23 axial, 0.00
2: F1-C2-C4-C5 -95°; C2-C4-C5-N6 52°; C2-C4-C14-C15 57°; C17 on C18 equatorial; C24 on C23 axial, 2.51
3: F1-C2-C4-C5 74°; C2-C4-C5-N6 103°; C2-C4-C14-C15 -48°; C17 on C18 equatorial; C24 on C23 axial, 2.63
4: F1-C2-C4-C5 71°; C2-C4-C5-N6 96°; C2-C4-C14-C15 179°; C17 on C18 equatorial; C24 on C23 axial, 2.96
5: F1-C2-C4-C5 51°; C2-C4-C5-N6 -126°; C2-C4-C14-C15 159°; C17 on C18 equatorial; C24 on C23 axial, 4.46

## FC(F)C1(C#Cc2conc2CSc2ncccn2)CCCCC1

1: F1-C2-C4-C5 61°; N10-C11-C12-S13 115°; C11-C12-S13-C14 125°; C12-S13-C14-N15 179°; C2 on C4 equatorial; C5 on C4 axial, 0.00
2: F1-C2-C4-C5 -178°; N10-C11-C12-S13 -116°; C11-C12-S13-C14 -147°; C12-S13-C14-N15 -12°; C2 on C4 equatorial; C5 on C4 axial, 0.38
3: F1-C2-C4-C5 -178°; N10-C11-C12-S13 -167°; C11-C12-S13-C14 63°; C12-S13-C14-N15 -173°; C2 on C4 equatorial; C5 on C4 axial, 1.87
4: F1-C2-C4-C5 -64°; N10-C11-C12-S13 58°; C11-C12-S13-C14 71°; C12-S13-C14-N15 -179°; C2 on C4 equatorial; C5 on C4 axial, 2.61
5: F1-C2-C4-C5 -66°; N10-C11-C12-S13 114°; C11-C12-S13-C14 146°; C12-S13-C14-N15 11°; C2 on C4 axial; C5 on C4 equatorial, 3.36

## FC(F)[C@@]1(C#Cc2nnno2)CCCO1

1: F1-C2-C4-C5 -174°, 0.00
2: F1-C2-C4-C5 -63°, 0.13
3: F1-C2-C4-C5 54°, 1.12
4: F1-C2-C4-C5 65°, 1.91
5: F1-C2-C4-C5 177°, 1.94

## FC(F)[C@@]1(C(F)(F)F)C[C@@H]2CCCC[C@@H]2CO1

1: F1-C2-C4-C5 -65°; C2-C4-C5-F6 67°, 0.00
2: F1-C2-C4-C5 -59°; C2-C4-C5-F6 -46°, 0.77
3: F1-C2-C4-C5 -173°; C2-C4-C5-F6 -62°, 1.17
4: F1-C2-C4-C5 -178°; C2-C4-C5-F6 -49°, 2.31
5: F1-C2-C4-C5 56°; C2-C4-C5-F6 -177°, 2.76

## FC(F)[C@@]1(C(F)(F)F)C[C@H]2CCCC[C@@H]2CO1

1: F1-C2-C4-C5 -61°; C2-C4-C5-F6 71°, 0.00
2: F1-C2-C4-C5 46°; C2-C4-C5-F6 49°, 1.34
3: F1-C2-C4-C5 -68°; C2-C4-C5-F6 -174°, 3.14
4: F1-C2-C4-C5 180°; C2-C4-C5-F6 -70°, 4.61